**Enthalpies of isomers (calculated, isolated molecules, 298.15 K)**

C10H8BrN (±0.01 eV):

isomer: enthalpy above the lowest of these (eV)
N#CC/C=C\c1cccc(Br)c1: 0.093
N#CC/C=C/c1cccc(Br)c1: 0.000

C8H16N2S (±0.009 eV):

CN[C@@H]1CS[C@@H]2NCCC[C@H]12: 0.000
CN[C@@H]1CS[C@H]2NCCC[C@H]21: 0.045
CN[C@@H]1CS[C@H]2NCCC[C@@H]21: 0.122
CN[C@@H]1CS[C@@H]2NCCC[C@@H]12: 0.103

C14H16O3 (±0.012 eV):

C=C[C@@H](OC/C=C/C(=O)OC)c1ccccc1: 0.000
C=C[C@@H](OC/C=C\C(=O)OC)c1ccccc1: 0.056

C6H11ClN2O2 (±0.02 eV):

CO[C@@H]1CCN[C@H](Cl)N1C=O: 1.393
CC(=O)NN[C@@H]1OCC[C@H]1Cl: 1.754
CC(=O)NCC(=O)NCCCl: 0.000
O=[N+]([O-])N[C@@H]1CCC[C@H](Cl)C1: 3.750